Isomers, calculated (isolated molecules, 298.15 K)

C12H11Br (±0.2 kcal/mol)

| isomer | relative enthalpy (kcal/mol) |
| --- | --- |
| Br/C=C/C=C/C=C/c1ccccc1 | 0.0 |
| Br/C=C/C=C\C=C\c1ccccc1 | 1.4 |
| Br/C=C/C=C/C=C\c1ccccc1 | 2.4 |
| Br/C=C/C=C\C=C/c1ccccc1 | 3.9 |

C5H9NO5 (±0.5 kcal/mol)

| isomer | relative enthalpy (kcal/mol) |
| --- | --- |
| O=C(O)CN[C@H](CO)C(=O)O | 0.0 |
| COC(=O)[C@H](NCO)C(=O)O | 9.9 |
| CC(=O)ON[C@H](CO)C(=O)O | 34.2 |

C5H4F3N3O (±0.5 kcal/mol)

| isomer | relative enthalpy (kcal/mol) |
| --- | --- |
| Cc1ncnc(OC(F)(F)F)n1 | 0.0 |
| Nc1cc(C=O)nn1C(F)(F)F | 25.6 |
| FC(F)(F)OCc1cncnn1 | 38.4 |
| FC(F)(F)O/C=C\c1cnn[nH]1 | 39.9 |
| COc1ncc(C(F)(F)F)nn1 | 41.3 |
| ONc1cncc(C(F)(F)F)n1 | 47.2 |
| FC(F)(F)n1nc2c(n1)OCC2 | 51.8 |
| ONc1cnncc1C(F)(F)F | 69.5 |

C3H5FOS (±0.3 kcal/mol)

| isomer | relative enthalpy (kcal/mol) |
| --- | --- |
| CSCC(=O)F | 0.0 |
| OC(=S)CCF | 10.2 |
| O=C[C@H](F)CS | 17.3 |
| O[C@H](F)/C=C/S | 18.6 |
| FC[C@H]1O[C@@H]1S | 39.0 |